**Vibrations, calculated (gas phase, harmonic)**

**CC(=O)c1ccc2c(c1)CC[C@@H](Br)C[C@H](O)C2, C14H17BrO2**

Harmonic vibrations (cm^-1): 33, 43, 59, 110, 112, 146, 155, 172, 206, 212, 230, 288, 301, 311, 339, 360, 387, 403, 413, 458, 487, 503, 522, 563, 580, 635, 652, 696, 736, 753, 790, 804, 844, 855, 878, 893, 945, 952, 970, 979, 981, 1002, 1037, 1047, 1075, 1092, 1115, 1125, 1151, 1177, 1195, 1212, 1215, 1235, 1248, 1257, 1292, 1300, 1317, 1323, 1347, 1357, 1364, 1380, 1393, 1397, 1412, 1425, 1454, 1478, 1479, 1484, 1488, 1492, 1514, 1535, 1618, 1655, 1747, 3036, 3046, 3047, 3049, 3060, 3064, 3090, 3099, 3106, 3110, 3115, 3118, 3168, 3176, 3185, 3204, 3799
Zero-point energy: 745.6 kJ/mol
Entropy at 298.15 K (vibrations below 60 cm^-1 counted as 60): 536.5 J/(mol K)
Rotational constants (GHz): 0.549, 0.207, 0.176

**COCCNC(=O)[C@@H](N)[SiH3], C5H14N2O2Si**

Harmonic vibrations (cm^-1): 13, 43, 50, 95, 104, 122, 165, 195, 225, 244, 271, 283, 324, 401, 469, 522, 553, 609, 640, 671, 746, 805, 831, 900, 913, 941, 954, 969, 979, 1060, 1088, 1126, 1136, 1151, 1179, 1190, 1199, 1232, 1260, 1270, 1326, 1386, 1401, 1427, 1474, 1482, 1500, 1511, 1525, 1567, 1659, 1718, 2228, 2249, 2288, 2986, 2998, 3029, 3052, 3053, 3072, 3134, 3141, 3499, 3594, 3599
Zero-point energy: 519.3 kJ/mol
Entropy at 298.15 K (vibrations below 60 cm^-1 counted as 60): 477.8 J/(mol K)
Rotational constants (GHz): 2.453, 0.475, 0.433

**c1cnc2nnc3ncncc3c2c1, C9H5N5**

Harmonic vibrations (cm^-1): 88, 100, 206, 248, 249, 419, 422, 442, 453, 514, 546, 549, 554, 638, 643, 738, 773, 780, 811, 856, 858, 925, 941, 970, 1006, 1009, 1009, 1055, 1095, 1136, 1167, 1226, 1252, 1307, 1330, 1347, 1377, 1383, 1433, 1459, 1482, 1534, 1579, 1611, 1636, 1651, 3169, 3178, 3197, 3203, 3215
Zero-point energy: 351.5 kJ/mol
Entropy at 298.15 K (vibrations below 60 cm^-1 counted as 60): 393.5 J/(mol K)
Rotational constants (GHz): 1.734, 0.578, 0.434

**O=CCOC(=O)OCc1ccco1, C8H8O5**

Harmonic vibrations (cm^-1): 30, 38, 52, 71, 94, 161, 183, 220, 297, 315, 365, 394, 478, 612, 620, 660, 684, 752, 759, 766, 812, 847, 893, 901, 918, 945, 1000, 1010, 1038, 1063, 1109, 1111, 1155, 1188, 1257, 1260, 1294, 1313, 1330, 1368, 1411, 1418, 1436, 1469, 1484, 1539, 1642, 1792, 1795, 2950, 3089, 3108, 3153, 3173, 3262, 3273, 3292
Zero-point energy: 410.6 kJ/mol
Entropy at 298.15 K (vibrations below 60 cm^-1 counted as 60): 462.5 J/(mol K)
Rotational constants (GHz): 1.514, 0.430, 0.372

**N[C@@H]1CCCC[C@@H]([C@@H](Cc2c[nH]nn2)OC(F)(F)F)SC1, C12H19F3N4OS**

Harmonic vibrations (cm^-1): 19, 23, 36, 43, 45, 62, 84, 104, 129, 148, 179, 183, 208, 236, 252, 263, 275, 302, 336, 366, 384, 407, 427, 454, 464, 474, 489, 537, 567, 586, 612, 635, 652, 668, 696, 713, 728, 756, 774, 816, 828, 850, 862, 891, 904, 926, 943, 960, 986, 996, 1015, 1028, 1036, 1056, 1062, 1082, 1090, 1111, 1126, 1133, 1147, 1149, 1174, 1200, 1218, 1226, 1249, 1254, 1264, 1269, 1280, 1295, 1310, 1318, 1324, 1330, 1353, 1358, 1368, 1383, 1389, 1393, 1396, 1399, 1416, 1418, 1459, 1480, 1481, 1491, 1494, 1500, 1516, 1605, 1662, 3012, 3016, 3025, 3030, 3040, 3063, 3067, 3072, 3074, 3077, 3081, 3082, 3093, 3132, 3139, 3288, 3471, 3559, 3670
Zero-point energy: 852.8 kJ/mol
Entropy at 298.15 K (vibrations below 60 cm^-1 counted as 60): 618.9 J/(mol K)
Rotational constants (GHz): 0.366, 0.191, 0.152

**N[C@@H]1CCCC[C@H]([C@@H](Cc2c[nH]nn2)OC(F)(F)F)SC1, C12H19F3N4OS**

Harmonic vibrations (cm^-1): 19, 34, 40, 46, 49, 62, 96, 113, 129, 165, 182, 196, 218, 229, 239, 259, 276, 298, 330, 340, 375, 384, 436, 455, 472, 516, 519, 555, 582, 602, 618, 629, 673, 679, 702, 709, 724, 765, 771, 787, 803, 846, 864, 871, 877, 899, 939, 973, 986, 998, 1009, 1037, 1050, 1060, 1061, 1087, 1112, 1119, 1129, 1130, 1138, 1163, 1181, 1207, 1219, 1230, 1258, 1262, 1264, 1282, 1286, 1296, 1302, 1318, 1326, 1333, 1338, 1362, 1371, 1384, 1396, 1400, 1405, 1417, 1419, 1429, 1455, 1483, 1485, 1488, 1494, 1496, 1506, 1608, 1664, 3007, 3018, 3024, 3028, 3040, 3043, 3067, 3070, 3076, 3080, 3081, 3084, 3092, 3116, 3125, 3286, 3495, 3578, 3668
Zero-point energy: 853.9 kJ/mol
Entropy at 298.15 K (vibrations below 60 cm^-1 counted as 60): 615.4 J/(mol K)
Rotational constants (GHz): 0.326, 0.227, 0.163